Calculated bonds broken and formed (isolated molecules, 298.15 K, bond dissociation enthalpies in kJ/mol, from a machine-learned potential, ±2 kJ/mol)

COCCCCCC(C)(C)C + ammonia (N) -> CC(C)(C)N + CCCCCOC; broken C-C in COCCCCCC(C)(C)C 358.8, N-H in ammonia (N) 448.6; formed C-N in CC(C)(C)N 359.0, C-H in CCCCCOC 424.2; ΔH 807.4 - 783.2 = 24.2 kJ/mol

COCCCCCC1CC1 + methane (C) -> CCCCCC1CC1 + dimethyl ether (COC); broken C-C in COCCCCCC1CC1 361.9, C-H in methane (C) 438.0; formed C-C in CCCCCC1CC1 373.9, C-H in dimethyl ether (COC) 402.0; ΔH 799.9 - 775.9 = 24.0 kJ/mol

COCCCCCC=O + hydrogen peroxide (OO) -> O=CCCCCCO + methyl hydroperoxide (COO); broken C-O in COCCCCCC=O 358.9, O-O in hydrogen peroxide (OO) 209.5; formed C-O in O=CCCCCCO 394.5, O-O in methyl hydroperoxide (COO) 184.3; ΔH 568.4 - 578.8 = -10.4 kJ/mol

COCCCCCOC + chloromethane (CCl) -> CCCOC + COCCCCl; broken C-C in COCCCCCOC 376.7, C-Cl in chloromethane (CCl) 349.7; formed C-C in CCCOC 378.0, C-Cl in COCCCCl 359.2; ΔH 726.4 - 737.2 = -10.8 kJ/mol

CS(=O)(=O)CCCCCBr + chloromethane (CCl) -> CC(CCCBr)CS(C)(=O)=O + hydrogen chloride (Cl); broken C-H in CS(=O)(=O)CCCCCBr 407.0, C-Cl in chloromethane (CCl) 349.7; formed C-C in CC(CCCBr)CS(C)(=O)=O 360.7, H-Cl in hydrogen chloride (Cl) 431.1; ΔH 756.7 - 791.8 = -35.1 kJ/mol